Calculated positions (pm) and forces (nN, ±0.014), distorted molecules. Atoms in the order of the SMILES, hydrogens last

O=C=C(Cc1ccco1)C1CC1

Energy above the relaxed shape: 832 zJ

22
positions, forces
O -34.8 163.9 -327.3 1.292 -1.570 2.252
C -2.8 109.6 -227.1 0.070 -0.720 3.664
C 32.9 58.7 -98.7 -2.753 1.045 -10.024
C 62.4 -93.1 -90.8 12.789 6.927 -0.525
C -12.6 -171.2 -6.7 -5.088 -2.812 1.818
C -9.3 -226.5 122.2 8.265 7.102 -7.019
C -125.1 -279.3 130.9 -13.137 -8.754 7.259
C -212.6 -271.4 27.3 16.306 6.673 1.551
O -132.7 -192.8 -66.9 -1.784 -2.813 2.649
C 5.2 152.7 7.2 6.563 4.719 2.077
C 128.6 208.6 91.6 1.960 1.720 -14.575
C 32.9 313.7 9.6 7.143 -11.328 -6.820
H 100.8 -133.3 -189.7 -1.751 0.502 1.694
H 169.6 -79.4 -30.6 -3.229 -1.281 -2.079
H 63.8 -206.8 194.4 1.372 -0.316 1.149
H -150.3 -329.6 225.9 -0.514 0.177 -1.053
H -295.2 -291.4 -10.4 -11.928 -3.514 -4.000
H -54.6 115.9 77.1 -5.420 -1.857 4.255
H 133.2 214.3 191.4 0.141 0.089 5.414
H 234.1 193.8 19.3 -4.715 0.707 4.452
H -35.8 365.1 56.1 -5.361 4.429 3.582
H 59.5 331.0 -103.2 -0.224 0.878 4.279

FC(F)(F)Oc1nccc(-c2ccncc2)n1

Energy above the relaxed shape: 243 zJ

23
positions, forces
F -210.8 180.5 415.0 0.391 1.729 0.077
C -140.7 139.5 310.8 -3.591 -1.192 -0.582
F -51.9 226.5 269.7 -0.445 0.350 0.287
F -79.3 31.7 354.2 0.729 -0.957 -1.127
O -244.8 114.6 214.7 3.936 1.099 2.814
C -210.5 63.3 94.3 8.577 -0.001 4.686
N -307.8 33.4 28.6 -7.419 -2.960 -8.891
C -280.3 -21.2 -96.1 -4.816 0.127 -1.581
C -154.9 -48.6 -139.1 0.290 0.385 1.352
C -53.0 -16.9 -46.9 2.640 -0.491 -2.793
C 94.9 -37.8 -78.0 -3.927 -0.480 -2.110
C 178.9 -46.2 30.3 7.112 -1.361 -6.614
C 317.3 -72.3 -6.0 -3.245 0.479 1.445
N 361.8 -92.0 -131.4 4.432 0.096 6.115
C 280.6 -77.8 -226.1 -6.235 0.771 -6.541
C 140.7 -53.9 -212.8 3.093 0.004 4.528
N -77.5 37.6 66.8 -2.261 2.164 3.266
H -372.5 -39.5 -168.4 3.164 0.548 3.035
H -133.7 -93.1 -232.7 0.089 -0.434 -1.091
H 159.9 -32.2 128.8 -1.845 0.654 4.134
H 385.9 -72.7 77.9 0.641 -0.464 -0.613
H 316.2 -83.2 -330.8 0.168 -0.271 1.113
H 84.6 -44.3 -301.3 -1.480 0.207 -0.906